Interaction energies (computed, isolated molecules, molecules kept rigid in the shapes that they have in contact, zero with the same shapes far apart, ±0.4 kJ/mol):

C/N=N/CC=O and formamide (NC=O), N···H

distance (Å),energy (kJ/mol)
1.73,-11
1.93,-25
2.13,-28
2.33,-26
2.53,-23
2.83,-17
3.13,-13
3.63,-8
4.13,-5
5.13,-3
6.13,-2
8.13,-1

C=C(C)/C=C/N and trimethylamine (CN(C)C), H···N

distance (Å),energy (kJ/mol)
1.67,-12
1.87,-26
2.07,-29
2.27,-27
2.47,-24
2.77,-18
3.07,-13
3.57,-8
4.07,-5
5.07,-2
6.07,-1
8.07,0

C[S@@](=O)[C@@H]1C=N1 and chloromethane (CCl), S···Cl

distance (Å),energy (kJ/mol)
3.89,-12
4.09,-22
4.29,-24
4.49,-23
4.69,-20
4.99,-16
5.29,-12
5.79,-8
6.29,-5
7.29,-2
8.29,-1
10.29,0

NC[C@@H](Cl)C[SiH3] and ethane (CC), Cl···C

distance (Å),energy (kJ/mol)
3.43,-5
3.63,-9
3.83,-9
4.03,-9
4.23,-8
4.53,-6
4.83,-5
5.33,-3
5.83,-2
6.83,-1
7.83,0
9.83,0

butane (CCCC) and indole (c1ccc2[nH]ccc2c1), C···C

distance (Å),energy (kJ/mol)
3.17,-9
3.37,-19
3.57,-21
3.77,-20
3.97,-17
4.27,-13
4.57,-10
5.07,-6
5.57,-3
6.57,-1
7.57,-1
9.57,0

O[C@@H]1C=C1S and ethanol (CCO), H···O

distance (Å),energy (kJ/mol)
1.47,-7
1.67,-24
1.87,-28
2.07,-26
2.27,-22
2.57,-16
2.87,-12
3.37,-7
3.87,-4
4.87,-2
5.87,-1
7.87,0